**Computed proton affinities (isolated molecules, 298.15 K, machine-learned potential, ±2 kJ/mol)**

**NC(=O)c1ccc(N[N+](=O)[O-])o1**

ion formed                        atom  proton affinity (kJ/mol)
NC(=[OH+])c1ccc(N[N+](=O)[O-])o1  O     866

**NC(=O)c1ccc(O)o1**

ion formed             atom  proton affinity (kJ/mol)
NC(=[OH+])c1ccc(O)o1   O     900
NC(=O)c1ccc([OH2+])o1  O     676

**NC(=O)c1ccc([N+](=O)[O-])o1**

ion formed                       atom  proton affinity (kJ/mol)
NC(=[OH+])c1ccc([N+](=O)[O-])o1  O     834